A distorted molecule: calculated forces (kJ/mol/Å, ±0.9) and positions (Å); atoms in the order of the SMILES, hydrogens last

## O=[N+]([O-])c1ccc([C@@H]2O[C@@H]2c2ccccc2)cc1

Energy above the relaxed shape: 25.2 kJ/mol

atom Fx Fy Fz x y z
O1 -1.7 3.7 1.6 -1.985 -4.324 0.702
N2 3.6 -4.7 -3.8 -2.381 -3.323 1.283
O3 -1.6 0.7 1.7 -3.003 -3.330 2.335
C4 -0.3 2.2 0.7 -2.083 -2.021 0.676
C5 -2.3 -2.4 1.6 -2.519 -0.871 1.318
C6 -0.7 0.8 0.9 -2.230 0.354 0.738
C7 17.6 12.2 9.9 -1.511 0.425 -0.455
C8 74.8 67.2 -21.5 -1.191 1.760 -1.016
O9 9.7 67.4 57.7 -0.443 1.815 -2.228
C10 -65.0 -602.6 -27.4 0.199 2.373 -1.037
C11 -41.3 105.0 -9.6 1.344 1.505 -0.520
C12 -14.1 6.9 -11.4 1.998 0.571 -1.316
C13 -6.2 0.5 2.6 3.075 -0.148 -0.808
C14 -1.4 3.4 4.4 3.502 0.062 0.497
C15 -0.7 -4.3 0.5 2.852 1.000 1.295
C16 4.2 -5.0 3.6 1.780 1.722 0.786
C17 0.7 0.9 -3.3 -1.095 -0.747 -1.082
C18 -1.0 -2.9 0.3 -1.381 -1.983 -0.518
H19 0.8 0.3 -1.2 -3.067 -0.950 2.243
H20 0.5 -0.8 -0.1 -2.563 1.265 1.220
H21 -11.1 -6.1 -7.1 -1.993 2.489 -0.959
H22 27.7 356.8 -0.8 0.296 3.365 -0.999
H23 2.7 1.5 1.2 1.661 0.417 -2.332
H24 0.3 -1.3 -1.3 3.581 -0.870 -1.433
H25 1.6 -0.8 0.5 4.337 -0.498 0.892
H26 0.6 -0.1 0.5 3.180 1.166 2.312
H27 2.2 -0.4 -1.4 1.275 2.451 1.408
H28 0.6 0.8 1.2 -0.555 -0.685 -2.014
H29 -0.1 1.1 -0.1 -1.071 -2.905 -0.983